Effects of one substituent (computed, isolated molecules, 298.15 K, ±0.02 eV):

**Bond dissociation enthalpy**

substituent: molecule | product | bond dissociation enthalpy (eV)
cyclopropyl: FC(F)C(c1ccccc1)C1CC1 | FC(F)C(c1cc[c]cc1)C1CC1 + [H] | 4.897
2-furyl: FC(F)C(c1ccccc1)c1ccco1 | FC(F)C(c1cc[c]cc1)c1ccco1 + [H] | 4.899
H: FC(F)Cc1ccccc1 | FC(F)Cc1cc[c]cc1 + [H] | 4.900
phenoxy: FC(F)C(Oc1ccccc1)c1ccccc1 | FC(F)C(Oc1ccccc1)c1cc[c]cc1 + [H] | 4.900
carboxy: O=C(O)C(c1ccccc1)C(F)F | O=C(O)C(c1cc[c]cc1)C(F)F + [H] | 4.903
4-cyanophenyl: N#Cc1ccc(C(c2ccccc2)C(F)F)cc1 | N#Cc1ccc(C(c2cc[c]cc2)C(F)F)cc1 + [H] | 4.909

**Proton affinity**

substituent: molecule | product | proton affinity (eV)
methylsulfonyl: CCc1cc(S(C)(=O)=O)n[nH]1 | CCc1cc(S(C)(=O)=O)[nH+][nH]1 | 9.168
fluoro: CCc1cc(F)n[nH]1 | CCc1cc(F)[nH+][nH]1 | 9.196
carboxy: CCc1cc(C(=O)O)n[nH]1 | CCc1cc(C(=O)O)[nH+][nH]1 | 9.323
carbamoyl: CCc1cc(C(N)=O)n[nH]1 | CCc1cc(C(N)=O)[nH+][nH]1 | 9.386
methoxycarbonyl: CCc1cc(C(=O)OC)n[nH]1 | CCc1cc(C(=O)OC)[nH+][nH]1 | 9.517
H: CCc1ccn[nH]1 | CCc1cc[nH+][nH]1 | 9.527
cyclopropyl: CCc1cc(C2CC2)n[nH]1 | CCc1cc(C2CC2)[nH+][nH]1 | 9.763
hydroxymethyl: CCc1cc(CO)n[nH]1 | CCc1cc(CO)[nH+][nH]1 | 9.782
benzyl: CCc1cc(Cc2ccccc2)n[nH]1 | CCc1cc(Cc2ccccc2)[nH+][nH]1 | 9.912
aminomethyl: CCc1cc(CN)n[nH]1 | CCc1cc(CN)[nH+][nH]1 | 9.978
dimethylamino: CCc1cc(N(C)C)n[nH]1 | CCc1cc(N(C)C)[nH+][nH]1 | 10.031